## Conformers, computed (isolated molecules, atoms numbered as in the SMILES, hydrogens last, from a machine-learned potential, ±0.4 kJ/mol)

### CN[C@H]1CSN[C@]1(OC)C(F)(F)/C=C\c1ncccc1CC(C)C

conformer: shape | ΔE (kJ/mol)
1: C1-N2-C3-C4 60°; N6-C7-O8-C9 -53°; N6-C7-C10-F11 152°; C7-C10-C13-C14 -101°; C13-C14-C15-N16 51°; hydrogen bond N6-H···N16 1.97 Å | 0.00
2: C1-N2-C3-C4 -73°; N6-C7-O8-C9 -40°; N6-C7-C10-F11 -62°; C7-C10-C13-C14 116°; C13-C14-C15-N16 -90°; hydrogen bond N2-H···N16 2.16 Å | 9.49
3: C1-N2-C3-C4 58°; N6-C7-O8-C9 -63°; N6-C7-C10-F11 166°; C7-C10-C13-C14 -145°; C13-C14-C15-N16 -55° | 16.51
4: C1-N2-C3-C4 58°; N6-C7-O8-C9 -51°; N6-C7-C10-F11 175°; C7-C10-C13-C14 125°; C13-C14-C15-N16 -94° | 19.25

### CN[C@H]1CSN[C@@]1(OC)C(F)(F)/C=C\c1ncccc1CC(C)C

1: C1-N2-C3-C4 62°; N6-C7-O8-C9 41°; N6-C7-C10-F11 166°; C7-C10-C13-C14 125°; C13-C14-C15-N16 -68°; hydrogen bond N2-H···N16 2.09 Å | 0.00
2: C1-N2-C3-C4 150°; N6-C7-O8-C9 28°; N6-C7-C10-F11 54°; C7-C10-C13-C14 -133°; C13-C14-C15-N16 -109° | 15.02
3: C1-N2-C3-C4 75°; N6-C7-O8-C9 -41°; N6-C7-C10-F11 71°; C7-C10-C13-C14 -168°; C13-C14-C15-N16 -100° | 15.38
4: C1-N2-C3-C4 76°; N6-C7-O8-C9 44°; N6-C7-C10-F11 54°; C7-C10-C13-C14 175°; C13-C14-C15-N16 9° | 15.95
5: C1-N2-C3-C4 151°; N6-C7-O8-C9 27°; N6-C7-C10-F11 53°; C7-C10-C13-C14 -130°; C13-C14-C15-N16 -102° | 16.73

### CC(C)[C@H]1CC[C@@H](C(=O)O)C1=O

1: C1-C2-C4-C5 67°; C6-C7-C8-O9 -16°; C7-C8-O10-H26 -11°; hydrogen bond O10-H···O12 1.92 Å | 0.00
2: C1-C2-C4-C5 71°; C6-C7-C8-O9 -26°; C7-C8-O10-H26 -12°; hydrogen bond O10-H···O12 1.81 Å | 1.48
3: C1-C2-C4-C5 168°; C6-C7-C8-O9 -17°; C7-C8-O10-H26 -12°; hydrogen bond O10-H···O12 1.88 Å | 1.93
4: C1-C2-C4-C5 -69°; C6-C7-C8-O9 -15°; C7-C8-O10-H26 -11°; hydrogen bond O10-H···O12 1.92 Å | 3.61
5: C1-C2-C4-C5 56°; C6-C7-C8-O9 -18°; C7-C8-O10-H26 -11°; hydrogen bond O10-H···O12 1.87 Å | 4.09